Computed heats of reaction (isolated molecules, 298.15 K, ±0.8 kcal/mol)

reaction,type,ΔH (kcal/mol)
O=C(O)c1ccc2nc(Cl)[nH]c2c1 + CO -> COC(=O)c1ccc2nc(Cl)[nH]c2c1 + O,esterification with methanol,-5.0
O=C(O)c1ccc2nc(Cl)[nH]c2c1 + O[N+](=O)[O-] -> O=C(O)c1cc([N+](=O)[O-])c2nc(Cl)[nH]c2c1 + O,nitration of the aromatic ring with nitric acid,-23.8
O=C(O)c1ccc2nc(Cl)[nH]c2c1 + ClCl -> O=C(O)c1cc2[nH]c(Cl)nc2cc1Cl + Cl,chlorination of the aromatic ring,-22.3
O=C(O)c1ccc2nc(Cl)[nH]c2c1 + CN -> CNC(=O)c1ccc2nc(Cl)[nH]c2c1 + O,condensation of the acid with methylamine,-5.7